Geometry (computed, gas phase, Å, at the energy minimum):

**C#C[C@H]1CC[C@H](C(N)=O)[C@H](OC(C)=O)C1, C11H15NO3**

Rotational constants (GHz): 0.810, 0.450, 0.331

30
C#C[C@H]1CC[C@H](C(N)=O)[C@H](OC(C)=O)C1
O 0.687 2.726 -2.166
C -0.407 1.284 -0.604
C 3.324 -0.885 1.035
H -1.327 1.841 -0.391
H -1.966 -1.332 -2.255
H -0.873 -1.061 1.890
H 1.469 2.488 0.882
O 1.151 -0.220 0.473
C -3.382 -3.162 0.473
H 3.561 -0.904 -0.026
C -1.791 -0.650 -1.424
O 2.187 0.945 2.102
H 0.053 1.184 1.517
C -0.083 0.516 0.670
C -1.165 -0.500 1.002
C -2.494 -2.400 0.181
H -4.159 -3.840 0.724
H -2.083 0.040 1.245
H -0.945 0.926 -2.645
N 1.347 2.916 -0.020
H 2.027 3.594 -0.314
C -1.438 -1.451 -0.167
C -0.684 0.337 -1.769
C 0.609 2.351 -1.010
H 3.029 -1.891 1.327
H 4.185 -0.571 1.612
C 2.185 0.054 1.285
H 0.234 -0.203 -2.013
H -2.728 -0.116 -1.246
H -0.524 -2.016 -0.367

**CC(C)N(C(=O)c1nnc(N[Si](C)(C)C)s1)[C@H]1[C@H](C)[C@H]1F, C13H23FN4OSSi**

Rotational constants (GHz): 0.552, 0.128, 0.115

44
CC(C)N(C(=O)c1nnc(N[Si](C)(C)C)s1)[C@H]1[C@H](C)[C@H]1F
C 1.901 0.932 0.933
S -2.528 0.658 0.103
H -1.443 -4.952 2.416
H 2.031 -0.104 1.211
O -1.194 2.898 -1.206
H -1.786 -3.391 3.168
H 2.887 4.137 -3.075
H -4.107 -1.478 1.006
H 4.951 1.248 1.235
H -4.821 -3.673 2.672
H -0.656 -3.488 1.812
C -2.283 -1.046 0.284
C 1.384 3.467 -1.714
H -2.466 -5.535 -0.452
F 0.977 1.561 1.716
C -0.372 2.037 -0.912
H 4.354 0.126 0.014
H 2.657 2.388 -3.096
Si -2.975 -3.627 1.017
H 3.536 3.155 -1.766
H 1.588 5.577 -1.359
C 1.929 1.301 -0.518
C -2.626 -4.465 -0.601
C 1.419 4.669 -0.779
C -4.600 -4.186 1.735
H -3.455 -4.341 -1.298
N -0.301 -0.438 -0.509
C 4.406 1.178 0.295
N 0.969 2.234 -1.017
C 3.026 1.759 0.429
H -1.729 -4.044 -1.054
H 2.221 4.586 -0.047
H 4.980 1.698 -0.472
H 0.470 4.765 -0.257
H 2.958 2.793 0.738
H -5.426 -4.010 1.045
H 2.195 0.492 -1.186
H -4.572 -5.256 1.946
H 0.597 3.647 -2.445
N -1.093 -1.464 -0.082
N -3.228 -1.900 0.761
C -1.584 -3.888 2.219
C 2.697 3.265 -2.451
C -0.889 0.716 -0.459

**CC(C)N(C(=O)c1nnc(N[Si](C)(C)C)s1)[C@H]1[C@@H](C)[C@H]1F, C13H23FN4OSSi**

Rotational constants (GHz): 0.607, 0.123, 0.114

44
CC(C)N(C(=O)c1nnc(N[Si](C)(C)C)s1)[C@H]1[C@@H](C)[C@H]1F
H 2.304 -0.640 -3.773
H 1.582 1.130 1.100
H -4.435 -2.986 1.597
H -0.017 2.641 -0.142
H 4.146 1.547 -2.740
N -1.419 -0.641 0.742
H 4.517 0.352 -3.990
H -2.365 -2.812 5.304
C 1.978 1.345 -4.480
H 2.266 2.756 1.046
H 2.864 1.520 -0.053
H 0.804 3.799 -2.249
H -4.110 -2.696 5.112
H -4.131 -1.340 1.026
H -3.787 0.334 4.194
C 2.451 0.378 -3.410
N 1.611 0.459 -2.189
C 0.925 2.316 -0.562
H -0.211 1.557 -2.291
Si -2.974 -1.741 3.150
C 0.455 -0.846 -0.438
O 2.219 -1.673 -1.698
F 2.710 3.175 -1.977
H 4.229 -0.180 -2.333
C 0.795 1.598 -1.895
H -5.291 -1.625 2.329
H 2.506 1.117 -5.405
C 1.972 1.902 0.438
H -3.222 -3.948 4.253
C -3.179 -2.910 4.585
H -2.654 0.678 2.880
H -2.051 0.143 4.455
S 0.667 -2.139 0.701
N -1.436 -2.243 2.442
C 1.366 2.987 -1.812
C 3.930 0.541 -3.090
C -4.336 -1.945 1.908
H 2.194 2.379 -4.221
H 0.910 1.241 -4.670
C 1.500 -0.701 -1.491
C -2.852 0.020 3.726
C -0.853 -1.650 1.367
H -0.922 -3.008 2.844
N -0.655 -0.191 -0.295

**CC(=O)C[C@H]1CC[C@H](CCO)C1=O, C10H16O3**

Rotational constants (GHz): 1.307, 0.510, 0.429

29
CC(=O)C[C@H]1CC[C@H](CCO)C1=O
H -2.982 -0.268 -0.600
H 2.277 1.705 1.020
H -1.309 2.485 -2.187
H -0.050 0.337 -1.683
H -3.349 1.494 -2.748
O 1.197 -1.840 -0.381
C -1.659 1.751 -1.456
O -3.543 0.177 -1.251
C 0.728 1.961 -0.517
H -2.147 2.310 -0.653
C 1.812 -3.383 1.324
H 2.644 -3.254 2.015
C 0.591 0.326 1.233
H 2.104 -4.021 0.497
H -2.186 0.173 -2.819
H 1.905 -0.859 2.482
H 0.231 0.975 2.040
H 1.000 -3.854 1.879
H 1.265 2.353 -1.379
C -2.696 0.868 -2.140
C 1.609 1.109 0.402
C 1.030 -0.992 1.841
C 1.343 -2.051 0.803
H 0.325 2.814 0.038
C -0.423 1.034 -0.922
C -0.609 0.164 0.310
H 0.240 -1.394 2.480
H 2.209 0.423 -0.194
O -1.558 -0.545 0.566

**CC(=O)C[C@H]1CC[C@@H](CCO)C1=O, C10H16O3**

Rotational constants (GHz): 1.084, 0.676, 0.568

29
CC(=O)C[C@H]1CC[C@@H](CCO)C1=O
O 0.133 1.488 -0.457
H -0.827 -2.526 0.957
O -2.683 0.807 -0.729
H -1.514 -0.331 -2.006
H -2.138 -2.499 -0.995
H 2.588 2.272 -2.064
H -3.080 -1.673 0.238
C 2.182 0.391 0.046
C 1.365 -0.691 0.732
C -0.958 -1.533 0.504
C 2.079 2.647 -1.176
H 0.735 0.770 2.235
C 0.553 -0.271 1.972
H -1.853 1.277 -0.624
H 0.852 -0.873 2.830
C -2.193 -1.589 -0.393
H -1.406 0.416 1.314
H -1.491 -0.863 2.508
C -0.938 -0.506 1.642
H 2.738 -0.039 -0.792
C -2.388 -0.430 -1.362
H 2.926 0.815 0.724
C 1.345 1.514 -0.515
H 1.381 3.428 -1.459
O 0.587 -1.580 -1.380
H -3.241 -0.666 -1.999
H 2.844 3.047 -0.511
H 2.055 -1.499 0.988
C 0.348 -1.304 -0.228